**Conformers, computed (gas phase, atoms numbered as in the SMILES, hydrogens last, ±0.1 kcal/mol)**

CS[C@@H]1[C@@H](C)C(C)(C)[C@H](C#N)[C@H](C(F)(F)F)N1C(F)F:

conformer	shape	ΔE (kcal/mol)
1	C1-S2-C3-C4 60°; C9-C12-C13-F14 -73°; C12-N17-C18-F19 58°	0.00
2	C1-S2-C3-C4 -98°; C9-C12-C13-F14 -75°; C12-N17-C18-F19 61°	2.30
3	C1-S2-C3-C4 -169°; C9-C12-C13-F14 -40°; C12-N17-C18-F19 -58°; S2 on C3 axial; C5 on C4 axial; C7 on C6 axial; C8 on C6 equatorial; C10 on C9 equatorial; C13 on C12 axial; C18 on N17 axial	3.41
4	C1-S2-C3-C4 58°; C9-C12-C13-F14 51°; C12-N17-C18-F19 68°	5.45
5	C1-S2-C3-C4 -175°; C9-C12-C13-F14 56°; C12-N17-C18-F19 69°; S2 on C3 equatorial; C5 on C4 equatorial; C7 on C6 axial; C8 on C6 equatorial; C10 on C9 axial; C13 on C12 equatorial; C18 on N17 axial	5.73

COC(=O)[C@@](O)(C#N)CS(C)(=O)=O:

conformer	shape	ΔE (kcal/mol)
1	C1-O2-C3-O4 6°; O2-C3-C5-O6 170°; C3-C5-O6-H17 15°; C3-C5-C9-S10 58°; C5-C9-S10-C11 81°; hydrogen bond O6-H···O4 2.00 Å	0.00
2	C1-O2-C3-O4 -2°; O2-C3-C5-O6 -23°; C3-C5-O6-H17 -56°; C3-C5-C9-S10 63°; C5-C9-S10-C11 -110°; hydrogen bond O6-H···O12 2.03 Å	2.65
3	C1-O2-C3-O4 -1°; O2-C3-C5-O6 -57°; C3-C5-O6-H17 -169°; C3-C5-C9-S10 178°; C5-C9-S10-C11 86°; hydrogen bond O6-H···O12 1.88 Å	2.70
4	C1-O2-C3-O4 -6°; O2-C3-C5-O6 -14°; C3-C5-O6-H17 20°; C3-C5-C9-S10 66°; C5-C9-S10-C11 85°	2.92
5	C1-O2-C3-O4 9°; O2-C3-C5-O6 -150°; C3-C5-O6-H17 -23°; C3-C5-C9-S10 -48°; C5-C9-S10-C11 -59°; hydrogen bond O6-H···O4 2.08 Å	3.44

NCC/C=C/CO:

conformer	shape	ΔE (kcal/mol)
1	H8-N1-C2-C3 -63°; N1-C2-C3-C4 -64°; C2-C3-C4-C5 113°; C4-C5-C6-O7 -118°; C5-C6-O7-H18 55°	0.00
2	H8-N1-C2-C3 70°; N1-C2-C3-C4 63°; C2-C3-C4-C5 121°; C4-C5-C6-O7 116°; C5-C6-O7-H18 -55°	0.53
3	H8-N1-C2-C3 -177°; N1-C2-C3-C4 66°; C2-C3-C4-C5 -114°; C4-C5-C6-O7 -7°; C5-C6-O7-H18 -60°	0.53
4	H8-N1-C2-C3 -58°; N1-C2-C3-C4 179°; C2-C3-C4-C5 118°; C4-C5-C6-O7 120°; C5-C6-O7-H18 -56°	0.56
5	H8-N1-C2-C3 -73°; N1-C2-C3-C4 61°; C2-C3-C4-C5 111°; C4-C5-C6-O7 -120°; C5-C6-O7-H18 55°	0.63

18
NCC/C=C/CO conformer 1, 0.00 kcal/mol
N 0.510 2.165 -1.370
C -0.877 1.859 -1.047
C -1.090 0.992 0.200
C -0.509 -0.375 0.036
C 0.535 -0.851 0.717
C 1.100 -2.220 0.516
O 1.002 -3.015 1.692
H 0.925 2.715 -0.629
H 1.050 1.311 -1.426
H -1.408 2.802 -0.923
H -1.323 1.361 -1.910
H -2.164 0.915 0.391
H -0.638 1.485 1.064
H -0.961 -1.004 -0.729
H 0.996 -0.245 1.491
H 2.165 -2.171 0.296
H 0.604 -2.705 -0.329
H 0.081 -3.019 1.962

18
NCC/C=C/CO conformer 2, 0.53 kcal/mol
N -2.609 0.496 0.009
C -1.698 0.501 -1.135
C -0.359 1.118 -0.744
C 0.346 0.340 0.321
C 1.559 -0.198 0.183
C 2.223 -1.003 1.252
O 2.441 -2.351 0.846
H -2.897 1.441 0.227
H -3.451 -0.018 -0.211
H -1.536 -0.535 -1.437
H -2.094 1.036 -2.005
H -0.541 2.139 -0.394
H 0.276 1.193 -1.628
H -0.192 0.203 1.253
H 2.102 -0.088 -0.751
H 1.626 -0.963 2.167
H 3.213 -0.611 1.478
H 1.593 -2.702 0.567

18
NCC/C=C/CO conformer 3, 0.53 kcal/mol
N -0.143 2.353 0.264
C -1.244 1.593 0.849
C -1.505 0.341 0.019
C -0.361 -0.623 0.080
C 0.408 -0.944 -0.960
C 1.562 -1.900 -0.919
O 1.895 -2.357 0.376
H 0.078 3.158 0.833
H 0.688 1.777 0.228
H -1.068 1.297 1.892
H -2.133 2.223 0.837
H -1.686 0.637 -1.015
H -2.408 -0.144 0.395
H -0.157 -1.084 1.043
H 0.202 -0.501 -1.930
H 2.429 -1.441 -1.405
H 1.318 -2.794 -1.494
H 2.124 -1.592 0.907

18
NCC/C=C/CO conformer 4, 0.56 kcal/mol
N 1.118 2.861 -1.303
C 0.626 1.494 -1.187
C -0.177 1.188 0.080
C -0.665 -0.225 0.107
C -0.324 -1.134 1.021
C -0.804 -2.549 0.999
O 0.274 -3.475 0.917
H 0.347 3.515 -1.268
H 1.720 3.084 -0.521
H 0.011 1.282 -2.063
H 1.482 0.820 -1.239
H -1.028 1.874 0.122
H 0.440 1.385 0.960
H -1.337 -0.522 -0.695
H 0.353 -0.867 1.826
H -1.507 -2.691 0.173
H -1.321 -2.797 1.925
H 0.791 -3.244 0.143

N=C(CC1CCC1)OCB(O)O:

conformer	shape	ΔE (kcal/mol)
1	N1-C2-C3-C4 99°; C2-C3-C4-C5 175°; N1-C2-O8-C9 -11°; C2-O8-C9-B10 75°; O8-C9-B10-O11 -56°; hydrogen bond O11-H···N1 1.84 Å	0.00
2	N1-C2-C3-C4 -105°; C2-C3-C4-C5 171°; N1-C2-O8-C9 1°; C2-O8-C9-B10 66°; O8-C9-B10-O11 30°	3.67
3	N1-C2-C3-C4 -114°; C2-C3-C4-C5 171°; N1-C2-O8-C9 1°; C2-O8-C9-B10 176°; O8-C9-B10-O11 -6°	5.11

C(#C[C@H]1CCCN1)[C@@H]1OCc2cnoc2S1:

conformer	shape	ΔE (kcal/mol)
1	differs in other angles	0.00
2	differs in other angles	2.20
3	differs in other angles	2.93
4	differs in other angles	3.05
5	differs in other angles	3.45

O=Cc1cn(C(=O)C(=O)OC(F)(F)F)c(/N=N/c2ccccc2)n1:

conformer	shape	ΔE (kcal/mol)
1	O1-C2-C3-C4 0°; C4-N5-C6-O7 -13°; N5-C6-C8-O9 119°; C6-C8-O10-C11 -173°; C8-O10-C11-F12 60°	0.00
2	O1-C2-C3-C4 0°; C4-N5-C6-O7 18°; N5-C6-C8-O9 61°; C6-C8-O10-C11 -168°; C8-O10-C11-F12 61°	0.70
3	O1-C2-C3-C4 1°; C4-N5-C6-O7 -9°; N5-C6-C8-O9 -76°; C6-C8-O10-C11 -8°; C8-O10-C11-F12 81°	3.00
4	O1-C2-C3-C4 1°; C4-N5-C6-O7 -155°; N5-C6-C8-O9 25°; C6-C8-O10-C11 -177°; C8-O10-C11-F12 -61°	4.35